## Proton affinity by substituent (calculated, gas phase, 298.15 K, from a machine-learned potential, ±0.5 kcal/mol)

substituent: molecule, product, proton affinity (kcal/mol)
nitro: O=[N+]([O-])c1ccncc1Cl, O=[N+]([O-])c1cc[nH+]cc1Cl, 205.6
methylsulfonyl: CS(=O)(=O)c1ccncc1Cl, CS(=O)(=O)c1cc[nH+]cc1Cl, 210.4
formyl: O=Cc1ccncc1Cl, O=Cc1cc[nH+]cc1Cl, 211.7
chloro: Clc1ccncc1Cl, Clc1cc[nH+]cc1Cl, 214.8
acetyl: CC(=O)c1ccncc1Cl, CC(=O)c1cc[nH+]cc1Cl, 215.0
bromo: Clc1cnccc1Br, Clc1c[nH+]ccc1Br, 215.3
methoxycarbonyl: COC(=O)c1ccncc1Cl, COC(=O)c1cc[nH+]cc1Cl, 216.1
acetoxy: CC(=O)Oc1ccncc1Cl, CC(=O)Oc1cc[nH+]cc1Cl, 219.5
hydroxymethyl: OCc1ccncc1Cl, OCc1cc[nH+]cc1Cl, 222.1
ethyl: CCc1ccncc1Cl, CCc1cc[nH+]cc1Cl, 222.1
aminomethyl: NCc1ccncc1Cl, NCc1cc[nH+]cc1Cl, 223.9
cyclopropyl: Clc1cnccc1C1CC1, Clc1c[nH+]ccc1C1CC1, 224.7